**Conformers of CN(C)[C@]1(S(C)(=O)=O)CCN1B(O)O, calculated (gas phase, atoms numbered as in the SMILES, hydrogens last, from a machine-learned potential, ±0.004 eV)**

| conformer | shape | energy above the lowest (eV) |
| --- | --- | --- |
| 1 | C1-N2-C4-S5 -76°; N2-C4-S5-C6 173°; C10-N11-B12-O13 -13°; N11-B12-O13-H28 177°; N11-B12-O14-H29 -9°; hydrogen bond O14-H···O8 1.91 Å | 0.000 |
| 2 | C1-N2-C4-S5 62°; N2-C4-S5-C6 162°; C10-N11-B12-O13 179°; N11-B12-O13-H28 -6°; N11-B12-O14-H29 178°; hydrogen bond O13-H···O7 2.10 Å | 0.043 |
| 3 | C1-N2-C4-S5 74°; N2-C4-S5-C6 171°; C10-N11-B12-O13 177°; N11-B12-O13-H28 -12°; N11-B12-O14-H29 177°; hydrogen bond O13-H···O8 1.99 Å | 0.049 |
| 4 | C1-N2-C4-S5 75°; N2-C4-S5-C6 37°; C10-N11-B12-O13 170°; N11-B12-O13-H28 179°; N11-B12-O14-H29 -179° | 0.230 |
| 5 | C1-N2-C4-S5 -79°; N2-C4-S5-C6 159°; C10-N11-B12-O13 171°; N11-B12-O13-H28 178°; N11-B12-O14-H29 178° | 0.350 |